**Effects of one substituent (calculated, gas phase, 298.15 K, from a machine-learned potential, ±0.8 kcal/mol)**

Bond dissociation enthalpy

substituent: molecule; product; bond dissociation enthalpy (kcal/mol)
methylsulfonyl: CC(=O)CCCS(C)(=O)=O; CC(=O)C[CH]CS(C)(=O)=O + [H]; 97.0
bromo: CC(=O)CCCBr; CC(=O)C[CH]CBr + [H]; 97.9
methylthio: CSCCCC(C)=O; CSC[CH]CC(C)=O + [H]; 98.2
isopropyl: CC(=O)CCCC(C)C; CC(=O)C[CH]CC(C)C + [H]; 98.7
H: CCCC(C)=O; C[CH]CC(C)=O + [H]; 98.9
cyclopropyl: CC(=O)CCCC1CC1; CC(=O)C[CH]CC1CC1 + [H]; 99.0
hydroxy: CC(=O)CCCO; CC(=O)C[CH]CO + [H]; 99.1
phenyl: CC(=O)CCCc1ccccc1; CC(=O)C[CH]Cc1ccccc1 + [H]; 99.2
ethyl: CCCCCC(C)=O; CCC[CH]CC(C)=O + [H]; 99.2
chloro: CC(=O)CCCCl; CC(=O)C[CH]CCl + [H]; 99.3
dimethylamino: CC(=O)CCCN(C)C; CC(=O)C[CH]CN(C)C + [H]; 99.6
methyl: CCCCC(C)=O; CC[CH]CC(C)=O + [H]; 99.6
formyl: CC(=O)CCCC=O; CC(=O)C[CH]CC=O + [H]; 99.7
methoxycarbonyl: COC(=O)CCCC(C)=O; COC(=O)C[CH]CC(C)=O + [H]; 99.8
vinyl: C=CCCCC(C)=O; C=CC[CH]CC(C)=O + [H]; 99.9
trifluoromethyl: CC(=O)CCCC(F)(F)F; CC(=O)C[CH]CC(F)(F)F + [H]; 100.1
carboxy: CC(=O)CCCC(=O)O; CC(=O)C[CH]CC(=O)O + [H]; 100.1
amino: CC(=O)CCCN; CC(=O)C[CH]CN + [H]; 100.5
ethynyl: C#CCCCC(C)=O; C#CC[CH]CC(C)=O + [H]; 100.5
fluoro: CC(=O)CCCF; CC(=O)C[CH]CF + [H]; 100.9

Loss of hydrogen from the alcohol

substituent: molecule; product; reaction enthalpy (kcal/mol)
cyclopropyl: O=C(Cc1ccc(F)cc1)C(O)C1CC1; O=C(Cc1ccc(F)cc1)C(=O)C1CC1 + [H][H]; 16.1
acetoxy: CC(=O)OC(O)C(=O)Cc1ccc(F)cc1; CC(=O)OC(=O)C(=O)Cc1ccc(F)cc1 + [H][H]; 16.5
2-oxopropyl: CC(=O)CC(O)C(=O)Cc1ccc(F)cc1; CC(=O)CC(=O)C(=O)Cc1ccc(F)cc1 + [H][H]; 21.3
ethynyl: C#CC(O)C(=O)Cc1ccc(F)cc1; C#CC(=O)C(=O)Cc1ccc(F)cc1 + [H][H]; 21.6
H: O=C(CO)Cc1ccc(F)cc1; O=CC(=O)Cc1ccc(F)cc1 + [H][H]; 23.6
carboxy: O=C(O)C(O)C(=O)Cc1ccc(F)cc1; O=C(O)C(=O)C(=O)Cc1ccc(F)cc1 + [H][H]; 30.5

Oxidation of the C(=O)-H group with hydrogen peroxide with OO

substituent: molecule; product; reaction enthalpy (kcal/mol)
aminomethyl: NCC(C=O)Cc1cccs1; NCC(Cc1cccs1)C(=O)O + O; -89.1
H: O=CCCc1cccs1; O=C(O)CCc1cccs1 + O; -88.9
carbamoyl: NC(=O)C(C=O)Cc1cccs1; NC(=O)C(Cc1cccs1)C(=O)O + O; -88.4
acetyl: CC(=O)C(C=O)Cc1cccs1; CC(=O)C(Cc1cccs1)C(=O)O + O; -88.3
4-nitrophenyl: O=CC(Cc1cccs1)c1ccc([N+](=O)[O-])cc1; O=C(O)C(Cc1cccs1)c1ccc([N+](=O)[O-])cc1 + O; -88.1
4-cyanophenyl: N#Cc1ccc(C(C=O)Cc2cccs2)cc1; N#Cc1ccc(C(Cc2cccs2)C(=O)O)cc1 + O; -88.1